Reaction enthalpies from bond strengths (computed, isolated molecules, 298.15 K, bond dissociation enthalpies in kJ/mol, from a machine-learned potential, ±2 kJ/mol)

CONC(O)C(=O)O + chlorine, ClCl -> O=C(O)C(O)NOCCl + hydrogen chloride, Cl; broken C-H in CONC(O)C(=O)O 407.4, Cl-Cl in chlorine, ClCl 242.0; formed C-Cl in O=C(O)C(O)NOCCl 345.0, H-Cl in hydrogen chloride, Cl 431.1; ΔH 649.4 - 776.1 = -126.7 kJ/mol